Effects of one substituent, calculated (isolated molecules, 298.15 K, from a machine-learned potential, ±0.6 kcal/mol):

Addition of methanol to the carbonyl group with CO

| substituent | molecule | product | reaction enthalpy (kcal/mol) |
| --- | --- | --- | --- |
| chloro | C=CCC(=O)CCl | C=CCC(O)(CCl)OC | -12.9 |
| mercapto | C=CCC(=O)CS | C=CCC(O)(CS)OC | -12.7 |
| amino | C=CCC(=O)CN | C=CCC(O)(CN)OC | -12.7 |
| bromo | C=CCC(=O)CBr | C=CCC(O)(CBr)OC | -12.5 |
| oxiranyl | C=CCC(=O)CC1CO1 | C=CCC(O)(CC1CO1)OC | -12.5 |
| dimethylamino | C=CCC(=O)CN(C)C | C=CCC(O)(CN(C)C)OC | -12.2 |
| 2-furyl | C=CCC(=O)Cc1ccco1 | C=CCC(O)(Cc1ccco1)OC | -11.2 |
| 4-aminophenyl | C=CCC(=O)Cc1ccc(N)cc1 | C=CCC(O)(Cc1ccc(N)cc1)OC | -11.0 |
| trifluoromethyl | C=CCC(=O)CC(F)(F)F | C=CCC(O)(CC(F)(F)F)OC | -10.9 |
| H | C=CCC(C)=O | C=CCC(C)(O)OC | -10.8 |
| phenyl | C=CCC(=O)Cc1ccccc1 | C=CCC(O)(Cc1ccccc1)OC | -10.5 |
| ethynyl | C#CCC(=O)CC=C | C#CCC(O)(CC=C)OC | -10.2 |
| dimethylphosphino | C=CCC(=O)CP(C)C | C=CCC(O)(CP(C)C)OC | -8.9 |
| isopropyl | C=CCC(=O)CC(C)C | C=CCC(O)(CC(C)C)OC | -7.7 |

Bond dissociation enthalpy

| substituent | molecule | product | bond dissociation enthalpy (kcal/mol) |
| --- | --- | --- | --- |
| trimethylsilyl | C=CCCC(CN)[Si](C)(C)C | C=CC[CH]C(CN)[Si](C)(C)C + [H] | 95.8 |
| trifluoromethyl | C=CCCC(CN)C(F)(F)F | C=CC[CH]C(CN)C(F)(F)F + [H] | 98.7 |
| aminomethyl | C=CCCC(CN)CN | C=CC[CH]C(CN)CN + [H] | 98.7 |
| H | C=CCCCCN | C=CC[CH]CCN + [H] | 99.1 |
| vinyl | C=CCCC(C=C)CN | C=CC[CH]C(C=C)CN + [H] | 99.4 |
| fluoro | C=CCCC(F)CN | C=CC[CH]C(F)CN + [H] | 100.4 |

Proton affinity

| substituent | molecule | product | proton affinity (kcal/mol) |
| --- | --- | --- | --- |
| nitro | CS(=O)(=O)c1ncc([N+](=O)[O-])cn1 | CS(=O)(=O)c1ncc([N+](=O)[O-])c[nH+]1 | 198.0 |
| trifluoromethyl | CS(=O)(=O)c1ncc(C(F)(F)F)cn1 | CS(=O)(=O)c1ncc(C(F)(F)F)c[nH+]1 | 202.1 |
| methylsulfonyl | CS(=O)(=O)c1cnc(S(C)(=O)=O)nc1 | CS(=O)(=O)c1cnc(S(C)(=O)=O)[nH+]c1 | 204.2 |
| formyl | CS(=O)(=O)c1ncc(C=O)cn1 | CS(=O)(=O)c1ncc(C=O)c[nH+]1 | 205.2 |
| chloro | CS(=O)(=O)c1ncc(Cl)cn1 | CS(=O)(=O)c1ncc(Cl)c[nH+]1 | 205.6 |
| bromo | CS(=O)(=O)c1ncc(Br)cn1 | CS(=O)(=O)c1ncc(Br)c[nH+]1 | 206.4 |
| acetyl | CC(=O)c1cnc(S(C)(=O)=O)nc1 | CC(=O)c1cnc(S(C)(=O)=O)[nH+]c1 | 208.6 |
| carbamoyl | CS(=O)(=O)c1ncc(C(N)=O)cn1 | CS(=O)(=O)c1ncc(C(N)=O)c[nH+]1 | 209.0 |
| mercapto | CS(=O)(=O)c1ncc(S)cn1 | CS(=O)(=O)c1ncc(S)c[nH+]1 | 210.2 |
| hydroxy | CS(=O)(=O)c1ncc(O)cn1 | CS(=O)(=O)c1ncc(O)c[nH+]1 | 210.7 |
| methyl | Cc1cnc(S(C)(=O)=O)nc1 | Cc1cnc(S(C)(=O)=O)[nH+]c1 | 213.2 |
| methoxy | COc1cnc(S(C)(=O)=O)nc1 | COc1cnc(S(C)(=O)=O)[nH+]c1 | 213.8 |
| methylthio | CSc1cnc(S(C)(=O)=O)nc1 | CSc1cnc(S(C)(=O)=O)[nH+]c1 | 213.9 |
| ethyl | CCc1cnc(S(C)(=O)=O)nc1 | CCc1cnc(S(C)(=O)=O)[nH+]c1 | 214.3 |
| isopropyl | CC(C)c1cnc(S(C)(=O)=O)nc1 | CC(C)c1cnc(S(C)(=O)=O)[nH+]c1 | 215.3 |
| acetamido | CC(=O)Nc1cnc(S(C)(=O)=O)nc1 | CC(=O)Nc1cnc(S(C)(=O)=O)[nH+]c1 | 216.4 |
| amino | CS(=O)(=O)c1ncc(N)cn1 | CS(=O)(=O)c1ncc(N)c[nH+]1 | 216.5 |
| cyclopropyl | CS(=O)(=O)c1ncc(C2CC2)cn1 | CS(=O)(=O)c1ncc(C2CC2)c[nH+]1 | 216.5 |
| tert-butyl | CC(C)(C)c1cnc(S(C)(=O)=O)nc1 | CC(C)(C)c1cnc(S(C)(=O)=O)[nH+]c1 | 216.6 |
| benzyl | CS(=O)(=O)c1ncc(Cc2ccccc2)cn1 | CS(=O)(=O)c1ncc(Cc2ccccc2)c[nH+]1 | 217.0 |